Geometry, calculated (isolated molecules, Å, at the energy minimum)

21
C7H10N4
H 1.4338 0.5548 -1.6451
H 1.0119 1.8603 0.4757
C -0.9342 -0.4885 -0.6332
C 0.3265 -1.1929 -1.0338
H 0.1329 -1.6150 -2.0182
H 3.0729 0.5043 0.2479
C -3.2908 0.3771 0.0757
C -1.1138 0.1749 0.6092
H 0.4785 -2.0283 -0.3425
C 1.1839 0.9648 1.0841
H -4.2883 0.6883 0.3530
N -2.3242 0.5668 0.9787
H 1.6772 1.2847 2.0000
C 1.5986 -0.3507 -1.0554
N -0.0930 0.3820 1.5046
H -0.4713 0.8415 2.3208
H 2.2400 -0.8880 0.9263
C 2.0996 0.0176 0.3321
N -1.9511 -0.5983 -1.4738
H 2.3717 -0.9238 -1.5683
N -3.1608 -0.1315 -1.1377
SMILES: c1nnc2c(n1)NCCCC2